Tautomeric equilibria, calculated (isolated molecules, 298.15 K, ±0.014 eV):

tautomer A: tautomer B; ΔH (A to B) (eV); ΔG (A to B) (eV); B at equilibrium (%)
- CC(C=S)C1CC1: CC(=CS)C1CC1; -0.114; -0.144; >99